Calculated positions (Å), displacements from the relaxed shape (Å), forces (eV/Å, ±0.009) and work on the way back, half of force times distance (eV), distorted molecules. Atoms in the order of the SMILES, hydrogens last

## C#CC[C@@H]1C(=O)NC(=O)[C@@H]1Oc1ccccc1

28
positions, displacements, forces, work
C 0.259 -2.280 2.468 0.039 -0.014 0.045 -6.986 -4.734 4.093 0.011
C 1.076 -1.662 1.946 -0.058 -0.007 0.017 6.172 3.749 -3.737 0.224
C 2.214 -0.946 1.257 0.006 -0.037 -0.023 -0.301 -0.235 1.094 0.009
C 2.147 -1.031 -0.245 0.059 -0.044 -0.007 -3.183 2.753 0.599 0.157
C 3.172 -0.236 -0.944 -0.023 -0.006 0.009 -3.189 0.521 -2.949 -0.022
O 4.284 -0.163 -0.690 -0.071 -0.010 -0.047 6.315 0.200 2.292 0.279
N 2.681 0.347 -2.118 0.053 0.008 -0.034 -7.885 -4.856 6.417 0.337
C 1.214 0.208 -2.115 -0.043 0.010 0.052 1.380 2.101 -5.496 0.162
O 0.606 0.568 -3.183 0.035 0.019 -0.092 1.257 -1.466 4.432 0.196
C 0.750 -0.396 -0.781 -0.047 0.031 0.059 2.018 -2.330 -2.350 0.153
O 0.276 0.572 0.015 -0.033 -0.028 0.014 -0.282 0.855 1.524 -0.003
C -1.101 0.737 0.099 -0.046 -0.036 0.031 1.423 0.107 -2.261 0.070
C -1.515 1.210 1.323 0.035 -0.001 0.030 -5.416 -0.712 -3.143 0.142
C -2.918 1.375 1.415 -0.006 -0.053 -0.026 0.258 1.040 2.236 0.057
C -3.867 1.202 0.375 -0.087 0.000 -0.001 3.156 -0.774 1.276 0.138
C -3.403 0.704 -0.774 -0.131 -0.064 0.067 7.507 0.582 0.416 0.496
C -1.865 0.592 -1.057 0.040 0.035 -0.048 -4.676 0.179 4.068 0.188
H -0.613 -2.844 2.961 -0.032 -0.046 0.088 2.135 1.331 -1.140 0.115
H 2.142 0.105 1.550 -0.029 -0.026 -0.046 0.176 -0.123 -0.017 0.001
H 3.206 -1.321 1.571 0.027 -0.014 0.000 -0.609 0.078 0.133 0.009
H 2.216 -2.006 -0.575 0.029 0.023 -0.022 0.052 -2.123 -0.752 0.015
H 3.128 0.834 -2.729 -0.041 0.006 0.050 3.563 3.674 -4.623 0.178
H 0.065 -1.219 -1.053 0.033 -0.035 -0.049 -0.156 0.471 0.563 0.025
H -0.883 1.370 2.076 -0.021 0.009 -0.036 2.279 0.510 2.852 0.073
H -3.292 1.699 2.422 0.005 -0.065 0.029 0.263 -0.245 -1.097 0.007
H -4.870 1.295 0.513 -0.029 -0.072 0.018 -2.545 0.498 0.657 -0.025
H -3.878 0.584 -1.615 0.058 -0.020 0.063 -3.259 -0.770 -4.025 0.214
H -1.520 0.291 -1.998 -0.012 0.025 -0.026 0.533 -0.277 -1.063 -0.007

Sum of the work: 3.197 eV. Energy above the relaxed shape: 3.210 eV

## CC/C=C/N(C)CSC

24
positions, displacements, forces, work
C 1.439 -1.133 2.516 -0.024 0.082 -0.067 0.764 -3.574 2.895 0.253
C -0.019 -1.206 2.217 0.000 0.000 0.000 -0.645 0.533 -0.543 0.000
C -0.384 -0.047 1.342 0.000 0.000 0.000 -0.415 0.052 -0.154 0.000
C -0.885 -0.202 0.108 0.000 0.000 0.000 -0.015 0.004 0.027 0.000
N -1.322 0.797 -0.751 0.000 0.000 0.000 -0.002 0.009 -0.050 0.000
C -1.115 2.164 -0.335 0.000 0.000 0.000 0.036 0.015 -0.014 0.000
C -1.194 0.547 -2.159 0.000 0.000 0.000 -0.012 0.013 0.002 0.000
S 0.430 0.882 -2.927 0.000 0.000 0.000 0.026 -0.013 -0.003 0.000
C 1.390 -0.489 -2.253 0.000 0.000 0.000 -0.019 0.000 -0.029 0.000
H 1.742 -0.291 3.091 0.000 0.000 0.000 0.107 0.987 0.139 0.000
H 2.079 -1.300 1.688 0.000 0.000 0.000 0.419 0.219 -0.992 0.000
H 1.703 -2.047 3.245 0.000 0.000 0.000 -0.444 1.747 -1.380 0.000
H -0.279 -2.138 1.710 0.000 0.000 0.000 0.102 0.019 0.029 0.000
H -0.610 -1.180 3.137 0.000 0.000 0.000 0.119 -0.002 0.024 0.000
H -0.219 0.945 1.744 0.000 0.000 0.000 0.009 -0.012 0.004 0.000
H -1.022 -1.203 -0.289 0.000 0.000 0.000 -0.009 0.007 -0.001 0.000
H -1.597 2.326 0.627 0.000 0.000 0.000 -0.007 -0.002 0.014 0.000
H -1.565 2.829 -1.070 0.000 0.000 0.000 -0.001 -0.004 0.003 0.000
H -0.052 2.416 -0.246 0.000 0.000 0.000 -0.024 -0.005 0.001 0.000
H -1.458 -0.491 -2.360 0.000 0.000 0.000 0.005 -0.001 0.006 0.000
H -1.881 1.193 -2.704 0.000 0.000 0.000 0.001 -0.001 -0.002 0.000
H 2.362 -0.459 -2.739 0.000 0.000 0.000 0.004 0.001 -0.003 0.000
H 1.521 -0.390 -1.180 0.000 0.000 0.000 0.000 0.003 0.028 0.000
H 0.911 -1.439 -2.483 0.000 0.000 0.000 0.001 0.003 -0.003 0.000

Sum of the work: 0.253 eV. Energy above the relaxed shape: 0.275 eV